Bonds broken and formed (computed, isolated molecules, 298.15 K, bond dissociation enthalpies in kJ/mol, machine-learned potential, ±2 kJ/mol)

O=C1CCC(Br)CC1CO + [H][H] -> O=C1CCCCC1CO + Br: ΔH -45 kJ/mol
  broken: C-Br in O=C1CCC(Br)CC1CO 301, H-H in [H][H] 435
  formed: C-H in O=C1CCCCC1CO 416, Br-H in Br 365